Distorted molecules, calculated positions (Å), relaxed positions (Å), forces (meV/Å, ±9) and work on the way back, half of force times distance (meV). Atoms in the order of the SMILES, hydrogens last

# C=CCCOCOC(F)(F)F

| atom | x (Å) | y (Å) | z (Å) | x0 (Å) | y0 (Å) | z0 (Å) | Fx (meV/Å) | Fy (meV/Å) | Fz (meV/Å) | work (meV) |
| --- | --- | --- | --- | --- | --- | --- | --- | --- | --- | --- |
| C1 | -1.651 | -1.734 | 2.970 | -1.651 | -1.734 | 2.970 | 188 | -52 | -96 | 0 |
| C2 | -1.635 | -1.219 | 1.742 | -1.635 | -1.219 | 1.742 | -1134 | 582 | 48 | 0 |
| C3 | -0.568 | -1.290 | 0.744 | -0.491 | -1.354 | 0.787 | 3698 | -2884 | 2116 | 280 |
| C4 | 0.094 | -0.001 | 0.441 | 0.094 | -0.001 | 0.441 | -321 | 1045 | -497 | 0 |
| O5 | 1.086 | -0.195 | -0.565 | 1.086 | -0.195 | -0.565 | -113 | -146 | 93 | 0 |
| C6 | 1.777 | 0.948 | -0.880 | 1.777 | 0.948 | -0.880 | -18 | 20 | -10 | 0 |
| O7 | 0.956 | 1.964 | -1.483 | 0.956 | 1.964 | -1.483 | 28 | -10 | 12 | 0 |
| C8 | 0.523 | 1.730 | -2.732 | 0.523 | 1.730 | -2.732 | -32 | 5 | 3 | 0 |
| F9 | -0.419 | 0.787 | -2.787 | -0.419 | 0.787 | -2.787 | -5 | 2 | 3 | 0 |
| F10 | 0.001 | 2.851 | -3.202 | 0.001 | 2.851 | -3.202 | 16 | -6 | 1 | 0 |
| F11 | 1.505 | 1.347 | -3.553 | 1.505 | 1.347 | -3.553 | 15 | -5 | -17 | 0 |
| H12 | -0.813 | -2.304 | 3.349 | -0.813 | -2.304 | 3.349 | 21 | 2 | -14 | 0 |
| H13 | -2.502 | -1.606 | 3.623 | -2.502 | -1.606 | 3.623 | -1 | 13 | -46 | 0 |
| H14 | -2.494 | -0.655 | 1.393 | -2.494 | -0.655 | 1.393 | -247 | 24 | 234 | 0 |
| H15 | 0.284 | -1.990 | 1.214 | 0.284 | -1.990 | 1.214 | -1612 | 1276 | -946 | 0 |
| H16 | -0.827 | -1.820 | -0.142 | -0.827 | -1.820 | -0.142 | -577 | -93 | -876 | 0 |
| H17 | -0.683 | 0.669 | 0.067 | -0.683 | 0.669 | 0.067 | 164 | 347 | -75 | 0 |
| H18 | 0.553 | 0.462 | 1.320 | 0.553 | 0.462 | 1.320 | -56 | -128 | 45 | 0 |
| H19 | 2.168 | 1.453 | 0.004 | 2.168 | 1.453 | 0.004 | -6 | 7 | 2 | 0 |
| H20 | 2.571 | 0.669 | -1.566 | 2.571 | 0.669 | -1.566 | -8 | 3 | 19 | 0 |

Sum of the work: 280 meV. Energy above the relaxed shape: 303 meV

# C#CCC[C@H](O)[C@H](O)c1ccccc1

| atom | x (Å) | y (Å) | z (Å) | x0 (Å) | y0 (Å) | z0 (Å) | Fx (meV/Å) | Fy (meV/Å) | Fz (meV/Å) | work (meV) |
| --- | --- | --- | --- | --- | --- | --- | --- | --- | --- | --- |
| C1 | -4.139 | 0.498 | 2.278 | -4.105 | 0.518 | 2.341 | 9914 | 659 | 153 | 180 |
| C2 | -2.772 | 0.588 | 2.303 | -2.900 | 0.567 | 2.320 | -20735 | -659 | 283 | 1336 |
| C3 | -1.519 | 0.648 | 2.261 | -1.437 | 0.613 | 2.266 | 12196 | -1593 | 848 | 530 |
| C4 | -0.870 | -0.232 | 1.039 | -0.825 | -0.304 | 1.202 | 5376 | -4186 | 11691 | 1224 |
| C5 | -1.312 | -0.052 | -0.181 | -1.244 | 0.051 | -0.218 | -1067 | 5988 | -8809 | 435 |
| O6 | -2.667 | -0.407 | -0.496 | -2.571 | -0.374 | -0.512 | 1562 | -39 | 611 | 69 |
| C7 | -0.368 | -0.637 | -1.267 | -0.392 | -0.642 | -1.284 | -3755 | -1464 | -1236 | 59 |
| O8 | -0.493 | -2.074 | -1.222 | -0.526 | -2.043 | -1.168 | 2965 | 1176 | -309 | -39 |
| C9 | 0.981 | -0.282 | -1.286 | 1.059 | -0.258 | -1.194 | 5405 | 462 | 2873 | 348 |
| C10 | 1.349 | 1.056 | -1.557 | 1.445 | 1.036 | -1.545 | 2429 | -2010 | 1176 | 144 |
| C11 | 2.677 | 1.456 | -1.320 | 2.771 | 1.434 | -1.434 | 1492 | 2545 | -2506 | 185 |
| C12 | 3.682 | 0.567 | -0.960 | 3.731 | 0.536 | -0.976 | -1692 | -2552 | -80 | -1 |
| C13 | 3.409 | -0.805 | -0.743 | 3.354 | -0.758 | -0.636 | -2626 | -1364 | 2413 | 169 |
| C14 | 1.972 | -1.230 | -0.674 | 2.023 | -1.155 | -0.741 | 4680 | 11612 | -4747 | 714 |
| H15 | -5.204 | 0.453 | 2.286 | -5.166 | 0.481 | 2.378 | 82 | -23 | 16 | 2 |
| H16 | -1.029 | 1.597 | 2.194 | -1.127 | 1.643 | 2.083 | -216 | 1115 | -461 | 62 |
| H17 | -1.039 | 0.334 | 3.330 | -1.050 | 0.337 | 3.248 | -885 | 0 | -2290 | 99 |
| H18 | -0.916 | -1.354 | 1.370 | -1.087 | -1.343 | 1.400 | -707 | 1593 | -496 | 62 |
| H19 | 0.360 | -0.223 | 1.258 | 0.260 | -0.218 | 1.276 | -3020 | 826 | -1257 | 142 |
| H20 | -1.201 | 1.258 | -0.343 | -1.156 | 1.134 | -0.364 | -369 | -3186 | -12 | 189 |
| H21 | -3.086 | -0.092 | 0.311 | -3.145 | -0.123 | 0.219 | -995 | -229 | -43 | 35 |
| H22 | -0.775 | -0.282 | -2.221 | -0.784 | -0.311 | -2.253 | -418 | -108 | -27 | 4 |
| H23 | -1.387 | -2.125 | -1.096 | -1.473 | -2.204 | -1.107 | -3711 | -1129 | 412 | 202 |
| H24 | 0.675 | 1.761 | -1.887 | 0.705 | 1.732 | -1.919 | -1504 | 1242 | -805 | -28 |
| H25 | 3.118 | 2.510 | -1.797 | 3.058 | 2.438 | -1.713 | -1645 | -2554 | 1733 | 214 |
| H26 | 4.697 | 0.759 | -0.911 | 4.765 | 0.841 | -0.896 | 1703 | 1220 | -13 | 108 |
| H27 | 4.211 | -1.506 | -0.273 | 4.096 | -1.463 | -0.290 | -1434 | 1318 | -1249 | 121 |
| H28 | 1.586 | -2.042 | -0.497 | 1.726 | -2.160 | -0.485 | -3025 | -8658 | 2133 | 312 |

Sum of the work: 6878 meV. Energy above the relaxed shape: 6892 meV

# CC(=O)/C=C(/O)CC(F)F

| atom | x (Å) | y (Å) | z (Å) | x0 (Å) | y0 (Å) | z0 (Å) | Fx (meV/Å) | Fy (meV/Å) | Fz (meV/Å) | work (meV) |
| --- | --- | --- | --- | --- | --- | --- | --- | --- | --- | --- |
| C1 | 0.840 | -2.373 | 1.650 | 0.841 | -2.371 | 1.712 | -444 | -375 | 2896 | 89 |
| C2 | 0.192 | -1.199 | 1.008 | 0.187 | -1.195 | 1.034 | -976 | 275 | 61 | 4 |
| O3 | -0.867 | -0.732 | 1.435 | -0.866 | -0.735 | 1.451 | 604 | -278 | -87 | 0 |
| C4 | 0.886 | -0.678 | -0.154 | 0.910 | -0.650 | -0.122 | 410 | 503 | 44 | 13 |
| C5 | 0.401 | 0.244 | -1.003 | 0.391 | 0.236 | -0.991 | -436 | -785 | 476 | 8 |
| O6 | 1.177 | 0.647 | -2.005 | 1.179 | 0.663 | -2.004 | 321 | 642 | -693 | 5 |
| C7 | -0.976 | 0.777 | -0.970 | -1.002 | 0.785 | -0.958 | -1865 | 191 | 340 | 27 |
| C8 | -1.074 | 2.102 | -0.260 | -1.053 | 2.106 | -0.234 | 2252 | -538 | 1301 | 39 |
| F9 | -0.249 | 3.009 | -0.898 | -0.242 | 3.005 | -0.874 | -162 | -23 | 52 | 0 |
| F10 | -2.287 | 2.587 | -0.267 | -2.308 | 2.609 | -0.285 | -1663 | 585 | -396 | 27 |
| H11 | 0.989 | -3.194 | 0.988 | 0.965 | -3.190 | 1.004 | -124 | -608 | -630 | -5 |
| H12 | 0.257 | -2.701 | 2.587 | 0.236 | -2.695 | 2.552 | 625 | 420 | -1656 | 24 |
| H13 | 1.834 | -2.135 | 2.040 | 1.837 | -2.091 | 2.058 | 23 | 289 | -247 | 4 |
| H14 | 1.917 | -0.955 | -0.289 | 1.923 | -0.986 | -0.295 | 162 | -256 | -114 | 5 |
| H15 | 0.766 | 1.412 | -2.429 | 0.766 | 1.417 | -2.434 | 177 | -161 | 38 | 0 |
| H16 | -1.701 | 0.136 | -0.415 | -1.665 | 0.100 | -0.442 | 873 | 167 | -514 | 20 |
| H17 | -1.379 | 0.948 | -1.973 | -1.358 | 0.949 | -1.977 | 207 | -147 | -105 | 2 |
| H18 | -0.750 | 2.024 | 0.802 | -0.740 | 2.045 | 0.805 | 13 | 98 | -765 | 0 |

Sum of the work: 262 meV. Energy above the relaxed shape: 264 meV

# CC(=O)COC(=O)/C=C/N(C)C

| atom | x (Å) | y (Å) | z (Å) | x0 (Å) | y0 (Å) | z0 (Å) | Fx (meV/Å) | Fy (meV/Å) | Fz (meV/Å) | work (meV) |
| --- | --- | --- | --- | --- | --- | --- | --- | --- | --- | --- |
| C1 | -1.325 | -3.189 | -1.412 | -1.307 | -3.006 | -1.250 | 4350 | 3702 | 4663 | 756 |
| C2 | -2.514 | -2.621 | -1.080 | -2.719 | -2.502 | -1.181 | -8942 | 3507 | -3827 | 1318 |
| O3 | -3.601 | -3.203 | -1.338 | -3.681 | -3.235 | -1.151 | 1521 | -729 | 1688 | 109 |
| C4 | -3.011 | -1.054 | -1.101 | -2.963 | -1.000 | -1.177 | 670 | -913 | 709 | -36 |
| O5 | -1.883 | -0.172 | -1.197 | -1.780 | -0.209 | -1.207 | 507 | -85 | 2923 | 13 |
| C6 | -1.213 | -0.083 | 0.000 | -1.158 | -0.066 | -0.006 | 685 | -924 | 4005 | -1 |
| O7 | -1.422 | -0.580 | 1.179 | -1.570 | -0.604 | 1.000 | -1783 | 158 | -4415 | 525 |
| C8 | -0.031 | 0.697 | -0.025 | 0.023 | 0.768 | -0.130 | -895 | -222 | -5621 | 263 |
| C9 | 0.739 | 0.809 | 1.023 | 0.770 | 0.979 | 0.980 | 3237 | 8780 | -14349 | 1105 |
| N10 | 1.601 | 1.794 | 1.094 | 1.863 | 1.764 | 1.084 | 7254 | 3082 | 458 | 902 |
| C11 | 2.698 | 1.694 | 2.101 | 2.755 | 1.605 | 2.212 | 645 | -3455 | 2782 | 327 |
| C12 | 2.290 | 2.479 | -0.088 | 2.409 | 2.375 | -0.106 | -91 | -879 | 1004 | 31 |
| H13 | -1.446 | -4.188 | -1.357 | -1.320 | -4.082 | -1.391 | 515 | -3300 | 24 | -143 |
| H14 | -0.832 | -2.537 | -0.192 | -0.794 | -2.759 | -0.320 | -309 | -2395 | -2700 | 433 |
| H15 | -0.697 | -2.702 | -2.104 | -0.767 | -2.517 | -2.060 | 458 | 334 | -910 | -5 |
| H16 | -3.572 | -0.957 | 0.013 | -3.571 | -0.760 | -0.307 | 1028 | 204 | -3563 | 591 |
| H17 | -3.471 | -0.812 | -2.190 | -3.510 | -0.749 | -2.084 | 159 | -1079 | 3143 | 129 |
| H18 | 0.227 | 1.034 | -1.062 | 0.256 | 1.183 | -1.097 | 15 | 322 | 1302 | 1 |
| H19 | 0.555 | 0.421 | 1.738 | 0.461 | 0.491 | 1.897 | -3909 | -8738 | 15913 | 1143 |
| H20 | 3.116 | 2.700 | 2.509 | 3.173 | 2.570 | 2.491 | -884 | -1904 | -1069 | 108 |
| H21 | 3.645 | 0.817 | 1.919 | 3.578 | 0.922 | 1.985 | -2274 | 2899 | -487 | 212 |
| H22 | 2.257 | 1.041 | 2.974 | 2.198 | 1.210 | 3.057 | 513 | 1799 | -1057 | 93 |
| H23 | 1.525 | 2.867 | -0.676 | 1.626 | 2.907 | -0.642 | -1144 | 1607 | -841 | -40 |
| H24 | 2.742 | 1.793 | -0.771 | 2.847 | 1.631 | -0.778 | 418 | -1229 | -115 | 122 |
| H25 | 3.155 | 3.167 | 0.165 | 3.179 | 3.085 | 0.183 | -1743 | -543 | 341 | 4 |

Sum of the work: 7961 meV. Energy above the relaxed shape: 8170 meV